Conformers, computed (isolated molecules, atoms numbered as in the SMILES, hydrogens last, from a machine-learned potential, ±0.1 kcal/mol)

CC(=O)N[C@H]1N[C@H]1C(C)=O

| conformer | shape | energy above the lowest (kcal/mol) |
| --- | --- | --- |
| 1 | C1-C2-N4-C5 -179°; C2-N4-C5-N6 144°; N6-C7-C8-C9 -159°; hydrogen bond N4-H···O10 2.13 Å | 0.00 |
| 2 | C1-C2-N4-C5 176°; C2-N4-C5-N6 148°; N6-C7-C8-C9 -160°; hydrogen bond N4-H···O10 2.13 Å | 0.05 |
| 3 | C1-C2-N4-C5 176°; C2-N4-C5-N6 -131°; N6-C7-C8-C9 -168°; hydrogen bond N6-H···O10 2.25 Å | 0.24 |
| 4 | C1-C2-N4-C5 180°; C2-N4-C5-N6 -132°; N6-C7-C8-C9 -169°; hydrogen bond N6-H···O10 2.25 Å | 0.43 |

CC(=O)N[C@H]1N[C@@H]1C(C)=O

| conformer | shape | energy above the lowest (kcal/mol) |
| --- | --- | --- |
| 1 | C1-C2-N4-C5 179°; C2-N4-C5-N6 -149°; N6-C7-C8-C9 171°; hydrogen bond N6-H···O10 2.27 Å | 0.00 |
| 2 | C1-C2-N4-C5 175°; C2-N4-C5-N6 -145°; N6-C7-C8-C9 172°; hydrogen bond N6-H···O10 2.27 Å | 0.03 |
| 3 | C1-C2-N4-C5 -7°; C2-N4-C5-N6 -162°; N6-C7-C8-C9 164° | 2.62 |
| 4 | C1-C2-N4-C5 -2°; C2-N4-C5-N6 71°; N6-C7-C8-C9 165°; hydrogen bond N6-H···O10 2.27 Å | 3.64 |

CN(C)[C@H](NO)C(=O)[C@]1(N)C[C@H]1C(=O)OC(F)(F)F

| conformer | shape | energy above the lowest (kcal/mol) |
| --- | --- | --- |
| 1 | C1-N2-C4-N5 -61°; N2-C4-N5-O6 -174°; C4-N5-O6-H28 -122°; N2-C4-C7-O8 -118°; C4-C7-C9-N10 0°; hydrogen bond N5-H···N10 2.12 Å; hydrogen bond N10-H···O14 2.16 Å | 0.00 |
| 2 | C1-N2-C4-N5 -73°; N2-C4-N5-O6 -172°; C4-N5-O6-H28 -121°; N2-C4-C7-O8 -88°; C4-C7-C9-N10 18°; hydrogen bond N5-H···N10 2.20 Å; hydrogen bond N10-H···O14 2.29 Å; hydrogen bond N10-H···O6 2.24 Å | 2.47 |
| 3 | C1-N2-C4-N5 -58°; N2-C4-N5-O6 -68°; C4-N5-O6-H28 127°; N2-C4-C7-O8 140°; C4-C7-C9-N10 -17°; hydrogen bond N10-H···N2 2.14 Å | 2.84 |
| 4 | C1-N2-C4-N5 -157°; N2-C4-N5-O6 86°; C4-N5-O6-H28 -106°; N2-C4-C7-O8 94°; C4-C7-C9-N10 -23°; hydrogen bond N10-H···O14 2.11 Å | 3.86 |
| 5 | C1-N2-C4-N5 -71°; N2-C4-N5-O6 -88°; C4-N5-O6-H28 -127°; N2-C4-C7-O8 -3°; C4-C7-C9-N10 -141°; hydrogen bond O6-H···O14 2.17 Å | 6.33 |

CN(C)[C@H](NO)C(=O)[C@]1(N)C[C@@H]1C(=O)OC(F)(F)F

| conformer | shape | energy above the lowest (kcal/mol) |
| --- | --- | --- |
| 1 | C1-N2-C4-N5 70°; N2-C4-N5-O6 -71°; C4-N5-O6-H28 -60°; N2-C4-C7-O8 124°; C4-C7-C9-N10 -4°; hydrogen bond O6-H···O8 1.99 Å; hydrogen bond N10-H···N2 2.20 Å | 0.00 |
| 2 | C1-N2-C4-N5 -174°; N2-C4-N5-O6 -68°; C4-N5-O6-H28 124°; N2-C4-C7-O8 -115°; C4-C7-C9-N10 -55°; hydrogen bond N5-H···O14 2.28 Å | 0.16 |
| 3 | C1-N2-C4-N5 -64°; N2-C4-N5-O6 91°; C4-N5-O6-H28 122°; N2-C4-C7-O8 -105°; C4-C7-C9-N10 -60° | 0.72 |
| 4 | C1-N2-C4-N5 75°; N2-C4-N5-O6 62°; C4-N5-O6-H28 -53°; N2-C4-C7-O8 -45°; C4-C7-C9-N10 -70°; hydrogen bond O6-H···N2 2.15 Å | 1.63 |
| 5 | C1-N2-C4-N5 -52°; N2-C4-N5-O6 -77°; C4-N5-O6-H28 124°; N2-C4-C7-O8 -149°; C4-C7-C9-N10 18°; hydrogen bond N10-H···N2 2.24 Å | 1.95 |

Fc1ccc(C/N=C\c2ccco2)cc1

| conformer | shape | energy above the lowest (kcal/mol) |
| --- | --- | --- |
| 1 | C4-C5-C6-N7 20°; C5-C6-N7-C8 175°; N7-C8-C9-C10 5° | 0.00 |
| 2 | C4-C5-C6-N7 -13°; C5-C6-N7-C8 -88°; N7-C8-C9-C10 19° | 0.40 |
| 3 | C4-C5-C6-N7 -19°; C5-C6-N7-C8 -89°; N7-C8-C9-C10 19° | 0.44 |
| 4 | C4-C5-C6-N7 157°; C5-C6-N7-C8 -173°; N7-C8-C9-C10 178° | 0.65 |

C[C@](O)(C#N)C(=O)O

| conformer | shape | energy above the lowest (kcal/mol) |
| --- | --- | --- |
| 1 | C1-C2-O3-H12 138°; C1-C2-C6-O7 -127°; C2-C6-O8-H13 178°; hydrogen bond O3-H···O7 2.07 Å | 0.00 |
| 2 | C1-C2-O3-H12 174°; C1-C2-C6-O7 18°; C2-C6-O8-H13 -179° | 1.81 |
| 3 | C1-C2-O3-H12 -70°; C1-C2-C6-O7 51°; C2-C6-O8-H13 0°; hydrogen bond O8-H···O3 1.90 Å | 3.43 |
| 4 | C1-C2-O3-H12 109°; C1-C2-C6-O7 -102°; C2-C6-O8-H13 12°; hydrogen bond O3-H···O7 2.02 Å | 3.68 |
| 5 | C1-C2-O3-H12 93°; C1-C2-C6-O7 76°; C2-C6-O8-H13 177° | 3.94 |